# Bonds broken and formed, calculated (isolated molecules, 298.15 K, bond dissociation enthalpies in kJ/mol, from a machine-learned potential, ±2 kJ/mol)

CCC1CCCC(OC(C)=O)N1 + hydrogen peroxide, OO → ethanol, CCO + CC(=O)OC1CCCC(O)N1
Broken: C-C in CCC1CCCC(OC(C)=O)N1 340.6, O-O in hydrogen peroxide, OO 209.5
Formed: C-O in ethanol, CCO 392.7, C-O in CC(=O)OC1CCCC(O)N1 389.9
ΔH = 550.1 - 782.6 = -232.5 kJ/mol